## Computed vibrations (gas phase, harmonic)

### CC(C)(C)[C@@H](C#N)C[Si](C)(C)C, C10H21NSi

Frequencies (harmonic, cm-1): 30, 56, 73, 96, 137, 152, 165, 169, 178, 187, 195, 201, 227, 238, 240, 269, 275, 297, 324, 344, 403, 411, 441, 550, 569, 618, 678, 684, 701, 710, 725, 752, 788, 809, 856, 869, 882, 898, 951, 956, 965, 976, 1034, 1049, 1093, 1157, 1206, 1245, 1265, 1280, 1289, 1291, 1299, 1340, 1353, 1405, 1408, 1434, 1454, 1458, 1462, 1463, 1471, 1474, 1480, 1488, 1494, 1496, 1513, 1516, 1527, 2282, 3023, 3024, 3025, 3027, 3028, 3030, 3034, 3037, 3086, 3101, 3105, 3105, 3105, 3108, 3109, 3110, 3111, 3115, 3117, 3120, 3126
Zero-point energy: 180.7 kcal/mol
Entropy at 298.15 K (vibrations below 60 cm^-1 counted as 60): 542.6 J/(mol K)
Rotational constants (GHz): 1.224, 0.488, 0.432

### CC(C)(C)CC(C#N)C#N, C8H12N2

Frequencies (harmonic, cm-1): 26, 87, 131, 134, 190, 234, 245, 277, 298, 327, 337, 357, 387, 404, 447, 512, 572, 588, 766, 834, 925, 936, 953, 958, 964, 1013, 1044, 1075, 1083, 1190, 1239, 1276, 1295, 1314, 1364, 1382, 1407, 1411, 1438, 1484, 1487, 1493, 1494, 1518, 1518, 1525, 2302, 2303, 3027, 3029, 3035, 3048, 3072, 3100, 3100, 3106, 3110, 3110, 3114, 3116
Zero-point energy: 116.5 kcal/mol
Entropy at 298.15 K (vibrations below 60 cm^-1 counted as 60): 431.3 J/(mol K)
Rotational constants (GHz): 1.864, 0.903, 0.713

### CC(C)(C)C[C@@H](C#N)CF, C8H14FN

Frequencies (harmonic, cm-1): 26, 83, 118, 137, 186, 195, 238, 271, 284, 302, 328, 341, 398, 410, 421, 500, 530, 578, 757, 835, 901, 950, 951, 962, 973, 984, 1040, 1072, 1077, 1113, 1128, 1201, 1239, 1268, 1294, 1303, 1327, 1368, 1388, 1405, 1409, 1429, 1436, 1484, 1487, 1492, 1494, 1516, 1517, 1521, 1525, 2291, 3025, 3028, 3031, 3035, 3064, 3073, 3088, 3102, 3104, 3105, 3106, 3111, 3113, 3129
Zero-point energy: 130.9 kcal/mol
Entropy at 298.15 K (vibrations below 60 cm^-1 counted as 60): 438.5 J/(mol K)
Rotational constants (GHz): 1.553, 0.950, 0.689